Distorted molecules, calculated positions (Å), relaxed positions (Å), forces (eV/Å, ±0.009) and work on the way back, half of force times distance (eV). Atoms in the order of the SMILES, hydrogens last

# COCC(=C=O)C(=O)O

atom x y z x0 y0 z0 Fx Fy Fz work
C1 0.921 -0.553 1.780 0.921 -0.553 1.780 -0.001 -0.017 0.006 0.000
O2 1.426 -1.074 0.567 1.426 -1.074 0.567 0.124 -0.104 0.136 0.000
C3 1.194 -0.223 -0.528 1.194 -0.223 -0.528 -0.504 -0.139 -0.294 0.000
C4 -0.264 -0.070 -0.898 -0.264 -0.070 -0.898 -1.548 -2.132 -1.826 0.000
C5 -0.929 -1.105 -1.696 -0.871 -1.006 -1.620 11.523 19.383 14.890 1.859
O6 -1.360 -1.832 -2.253 -1.360 -1.832 -2.253 -9.703 -16.335 -12.537 0.000
C7 -1.043 1.080 -0.461 -1.043 1.080 -0.461 0.340 -0.898 -0.410 0.000
O8 -0.605 2.001 0.183 -0.605 2.001 0.183 0.013 0.179 0.116 0.000
O9 -2.334 1.011 -0.860 -2.334 1.011 -0.860 -0.320 0.075 -0.063 0.000
H10 1.331 0.440 1.982 1.331 0.440 1.982 -0.004 -0.001 -0.008 0.000
H11 -0.169 -0.482 1.763 -0.169 -0.482 1.763 0.002 0.013 -0.014 0.000
H12 1.220 -1.240 2.566 1.220 -1.240 2.566 0.008 0.001 -0.001 0.000
H13 1.754 -0.649 -1.357 1.754 -0.649 -1.357 0.077 -0.001 0.022 0.000
H14 1.564 0.785 -0.324 1.564 0.785 -0.324 -0.024 0.000 -0.010 0.000
H15 -2.762 1.814 -0.537 -2.762 1.814 -0.537 0.019 -0.022 -0.005 0.000

Sum of the work: 1.859 eV. Energy above the relaxed shape: 1.681 eV

# N#CCC[C@H](Cl)c1ccc(C#N)cc1

atom x y z x0 y0 z0 Fx Fy Fz work
N1 -0.789 -1.293 -3.531 -0.717 -1.289 -3.479 5.628 -0.202 4.504 0.319
C2 0.167 -1.342 -2.743 0.128 -1.375 -2.694 -4.542 -0.049 -2.993 0.016
C3 1.264 -1.411 -1.664 1.185 -1.410 -1.682 -6.580 4.770 2.426 0.240
C4 1.875 -0.013 -1.439 1.844 -0.039 -1.500 1.114 -1.573 -1.565 0.051
C5 0.889 1.041 -1.154 0.832 1.054 -1.174 -2.636 1.190 1.537 0.067
Cl6 1.717 2.591 -0.925 1.724 2.598 -0.968 0.515 0.463 0.272 -0.002
C7 0.009 0.707 0.194 0.009 0.747 0.046 -1.596 -0.005 -6.211 0.460
C8 -1.370 0.377 -0.096 -1.337 0.422 -0.102 2.533 1.650 -0.373 0.080
C9 -2.117 0.142 0.974 -2.102 0.068 1.002 -1.101 -2.310 3.890 0.132
C10 -1.501 -0.108 2.318 -1.516 0.040 2.266 3.558 3.276 -6.744 0.391
C11 -2.278 -0.320 3.338 -2.299 -0.326 3.411 -7.591 -3.656 12.250 0.538
N12 -2.926 -0.630 4.402 -2.929 -0.626 4.335 4.302 2.237 -7.376 0.245
C13 -0.123 0.289 2.459 -0.166 0.368 2.423 -2.866 -1.550 3.953 -0.071
C14 0.548 0.690 1.411 0.588 0.718 1.316 6.039 1.621 -3.260 0.298
H15 1.923 -2.041 -1.957 1.930 -2.145 -1.981 4.344 -4.300 -1.590 0.258
H16 0.770 -1.668 -0.624 0.742 -1.750 -0.746 0.773 -0.057 -2.295 0.132
H17 2.565 0.233 -2.250 2.381 0.241 -2.405 -0.635 0.305 -0.578 0.104
H18 2.627 -0.193 -0.703 2.570 -0.108 -0.691 0.071 0.362 1.437 0.022
H19 0.163 1.337 -1.992 0.172 1.211 -2.024 1.020 -1.257 1.104 0.066
H20 -1.848 0.514 -1.058 -1.789 0.438 -1.085 0.434 -0.129 -0.109 0.019
H21 -3.184 -0.060 0.881 -3.147 -0.183 0.889 0.202 0.128 0.141 -0.004
H22 0.344 0.318 3.442 0.277 0.350 3.409 -0.308 -0.305 -0.080 0.007
H23 1.713 0.983 1.250 1.626 0.993 1.438 -2.677 -0.607 1.660 0.269

Sum of the work: 3.638 eV. Energy above the relaxed shape: 3.705 eV

# CN(C)[C@H](CN)Cc1ccc(Cl)cc1

atom x y z x0 y0 z0 Fx Fy Fz work
C1 -2.639 -1.092 1.224 -2.649 -1.087 1.238 -1.190 0.329 0.009 0.007
N2 -1.364 -1.664 0.973 -1.346 -1.665 0.972 0.977 -0.237 -0.276 0.009
C3 -0.700 -2.063 2.197 -0.702 -2.059 2.212 -0.500 0.093 1.088 0.009
C4 -0.544 -0.824 0.119 -0.522 -0.812 0.110 1.158 0.653 -0.171 0.017
C5 0.550 -1.631 -0.574 0.556 -1.640 -0.573 -0.584 -0.544 0.091 0.001
N6 -0.077 -2.719 -1.337 -0.068 -2.698 -1.353 0.695 0.808 -0.367 0.015
C7 0.109 0.420 0.833 0.081 0.413 0.823 -1.438 -0.002 0.509 0.018
C8 0.636 1.437 -0.168 0.643 1.423 -0.138 1.481 -1.691 2.076 0.048
C9 -0.177 2.193 -0.926 -0.205 2.199 -0.929 -3.094 0.573 -0.586 0.046
C10 0.296 3.100 -1.849 0.298 3.117 -1.842 0.623 0.968 -0.897 0.006
C11 1.667 3.265 -1.995 1.674 3.262 -1.964 -0.330 -0.240 0.636 0.009
Cl12 2.334 4.450 -3.073 2.315 4.407 -3.096 -0.132 -0.261 0.114 0.006
C13 2.503 2.504 -1.170 2.542 2.507 -1.191 2.384 1.442 -1.766 0.067
C14 2.030 1.609 -0.290 2.019 1.592 -0.284 -1.305 -1.160 0.875 0.020
H15 -2.626 -0.181 1.831 -2.605 -0.178 1.856 0.170 0.197 0.169 0.004
H16 -3.151 -0.831 0.288 -3.140 -0.844 0.297 0.235 -0.190 0.144 0.003
H17 -3.272 -1.799 1.757 -3.264 -1.815 1.767 -0.002 -0.116 -0.004 0.001
H18 0.270 -2.529 2.026 0.270 -2.504 2.011 -0.110 0.045 -0.198 0.002
H19 -1.348 -2.797 2.710 -1.319 -2.807 2.708 0.362 0.259 -0.218 0.004
H20 -0.552 -1.218 2.925 -0.562 -1.223 2.912 -0.085 -0.470 -0.525 0.005
H21 -1.171 -0.460 -0.687 -1.190 -0.456 -0.679 -0.338 0.142 -0.046 0.003
H22 1.270 -1.965 0.177 1.265 -2.003 0.184 0.105 -0.177 0.118 0.004
H23 1.105 -1.000 -1.264 1.117 -0.989 -1.244 -0.105 0.142 -0.055 0.000
H24 0.638 -3.310 -1.724 0.626 -3.324 -1.734 0.008 -0.245 -0.105 0.002
H25 -0.686 -3.265 -0.766 -0.674 -3.233 -0.746 -0.268 -0.257 0.517 -0.001
H26 0.894 0.054 1.539 0.869 0.089 1.505 -0.501 0.508 -0.610 0.026
H27 -0.733 0.895 1.451 -0.694 0.886 1.431 1.264 -0.483 -0.665 0.033
H28 -1.299 2.126 -0.821 -1.278 2.090 -0.829 1.351 -0.092 -0.038 0.016
H29 -0.370 3.712 -2.445 -0.362 3.718 -2.450 -0.039 -0.127 0.087 -0.001
H30 3.597 2.619 -1.289 3.610 2.636 -1.297 -0.751 0.035 0.093 -0.005
H31 2.703 1.003 0.303 2.694 1.002 0.320 -0.041 0.097 0.001 0.000

Sum of the work: 0.373 eV. Energy above the relaxed shape: 0.373 eV

# C=C[C@H](CF)N/C=C/OC

atom x y z x0 y0 z0 Fx Fy Fz work
C1 -1.272 -0.784 2.308 -1.325 -0.826 2.261 -5.235 -1.365 -3.507 0.250
C2 -0.211 -1.081 1.635 -0.141 -1.039 1.689 4.916 1.278 2.791 0.274
C3 0.080 -1.469 0.256 0.035 -1.442 0.256 -5.101 1.613 -0.904 0.137
C4 0.553 -2.822 0.280 0.616 -2.839 0.206 5.000 0.395 -3.410 0.280
F5 0.736 -3.253 -1.118 0.810 -3.212 -1.121 0.041 0.445 1.455 0.008
N6 0.912 -0.564 -0.406 0.966 -0.538 -0.413 3.091 -0.344 -3.238 0.090
C7 0.515 0.767 -0.597 0.471 0.772 -0.606 -0.454 0.256 0.077 0.010
C8 0.429 1.394 -1.775 0.423 1.359 -1.807 2.008 -6.366 -0.650 0.116
O9 0.091 2.545 -2.098 0.068 2.643 -2.083 -2.450 7.270 0.955 0.392
C10 -0.356 3.384 -0.927 -0.358 3.402 -0.973 -0.737 1.572 -3.231 0.089
H11 -1.389 -0.539 3.299 -1.406 -0.552 3.303 0.282 0.581 1.952 -0.002
H12 -2.282 -0.979 1.717 -2.243 -0.915 1.695 1.779 0.692 1.379 0.042
H13 0.726 -0.887 2.292 0.775 -0.927 2.259 -0.963 -0.539 -1.348 0.009
H14 -0.986 -1.418 -0.244 -0.947 -1.457 -0.237 1.375 -0.613 0.521 0.041
H15 -0.110 -3.473 0.621 -0.064 -3.556 0.659 -2.670 -2.690 1.924 0.087
H16 1.581 -2.865 0.751 1.586 -2.868 0.700 -1.206 -0.233 -0.444 0.009
H17 1.211 -0.969 -1.368 1.259 -0.946 -1.292 -0.671 0.703 2.341 0.081
H18 0.325 1.333 0.272 0.171 1.280 0.298 -0.311 0.241 1.042 0.031
H19 0.732 0.874 -2.707 0.715 0.835 -2.707 -0.186 -0.269 0.702 0.007
H20 -0.686 4.436 -1.325 -0.624 4.383 -1.354 0.952 -2.149 0.474 0.080
H21 0.462 3.474 -0.268 0.441 3.497 -0.234 0.818 0.119 0.828 0.007
H22 -1.228 2.958 -0.475 -1.229 2.944 -0.499 -0.275 -0.595 0.289 0.001

Sum of the work: 2.038 eV. Energy above the relaxed shape: 2.056 eV